## Reaction enthalpies from bond strengths (calculated, gas phase, 298.15 K, bond dissociation enthalpies in kcal/mol, ±0.5 kcal/mol)

CCCCC(=O)OO + hydrogen peroxide (OO) → 1-propanol (CCCO) + O=C(CO)OO: ΔH -46.1 kcal/mol
  broken: C-C in CCCCC(=O)OO 86.6, O-O in hydrogen peroxide (OO) 50.1
  formed: C-O in 1-propanol (CCCO) 94.0, C-O in O=C(CO)OO 88.8